Computed tautomeric equilibria (gas phase, 298.15 K, ±1.7 kJ/mol):

tautomer A,tautomer B,ΔH (A to B) (kJ/mol),ΔG (A to B) (kJ/mol)
C=CCC(CBr)N=O,C=CCC(CBr)=NO,-73,-73
C=CCC(CC1CO1)N=O,C=CCC(CC1CO1)=NO,-75,-71
C=CCC(CCC)N=O,C=CCC(CCC)=NO,-73,-68
C=CCC(CCO)N=O,C=CCC(CCO)=NO,-79,-74
C=CCC(CCc1ccccc1)N=O,C=CCC(CCc1ccccc1)=NO,-78,-78
C=CCC(CO)N=O,C=CCC(CO)=NO,-72,-73